Computed bond lengths and angles of Cl[C@H](CCC1CC1)Cc1ccccc1 (isolated molecules, atoms numbered as in the SMILES, hydrogens last):

bond: length (Å)
Cl1-C2: 1.804
C2-C3: 1.517
C3-C4: 1.525
C4-C5: 1.506
C5-C6: 1.501
C6-C7: 1.504
C2-C8: 1.526
C8-C9: 1.506
C9:C10: 1.393
C10:C11: 1.392
C11:C12: 1.390
C12:C13: 1.391
C13:C14: 1.390
C7-C5: 1.505
C14:C9: 1.396

angle: value (degrees)
Cl1-C2-C3: 109.7
Cl1-C2-C8: 108.3
C3-C2-C8: 113.4
C2-C3-C4: 114.7
C3-C4-C5: 113.3
C4-C5-C6: 119.3
C4-C5-C7: 119.9
C6-C5-C7: 60.1
C5-C6-C7: 60.1
C6-C7-C5: 59.8
C2-C8-C9: 111.4
C8-C9-C10: 121.4
C8-C9-C14: 120.0
C10-C9-C14: 118.6